Computed effects of one substituent (isolated molecules, 298.15 K, machine-learned potential, ±0.03 eV)

**Bond dissociation enthalpy**

substituent: molecule; product; bond dissociation enthalpy (eV)
acetoxy: CC(=O)OC(NC(=O)c1ccccc1)S(C)(=O)=O; CC(=O)OC([NH])S(C)(=O)=O + O=[C]c1ccccc1; 4.113
nitro: CS(=O)(=O)C(NC(=O)c1ccccc1)[N+](=O)[O-]; CS(=O)(=O)C([NH])[N+](=O)[O-] + O=[C]c1ccccc1; 4.193
acetyl: CC(=O)C(NC(=O)c1ccccc1)S(C)(=O)=O; CC(=O)C([NH])S(C)(=O)=O + O=[C]c1ccccc1; 4.293
formyl: CS(=O)(=O)C(C=O)NC(=O)c1ccccc1; CS(=O)(=O)C([NH])C=O + O=[C]c1ccccc1; 4.294
hydroxymethyl: CS(=O)(=O)C(CO)NC(=O)c1ccccc1; CS(=O)(=O)C([NH])CO + O=[C]c1ccccc1; 4.300

**Deprotonation enthalpy**

substituent: molecule; product; deprotonation enthalpy (eV)
nitro: COC(=O)CC(=O)OC[N+](=O)[O-]; COC(=O)CC(=O)O[CH-][N+](=O)[O-]; 15.212
methoxycarbonyl: COC(=O)COC(=O)CC(=O)OC; COC(=O)[CH-]OC(=O)CC(=O)OC; 15.580
cyano: COC(=O)CC(=O)OCC#N; COC(=O)CC(=O)O[CH-]C#N; 15.644
methylsulfonyl: COC(=O)CC(=O)OCS(C)(=O)=O; COC(=O)CC(=O)O[CH-]S(C)(=O)=O; 15.654
carbamoyl: COC(=O)CC(=O)OCC(N)=O; COC(=O)CC(=O)O[CH-]C(N)=O; 16.021

**Exchange of bromine for amino with N**

substituent: molecule; product; reaction enthalpy (eV)
H: CC(Br)N(C)C; CC(N)N(C)C + Br; 0.412
allyl: C=CCCC(Br)N(C)C; C=CCCC(N)N(C)C + Br; 0.435
tert-butyl: CN(C)C(Br)CC(C)(C)C; CN(C)C(N)CC(C)(C)C + Br; 0.441
methoxymethyl: COCCC(Br)N(C)C; COCCC(N)N(C)C + Br; 0.451
ethyl: CCCC(Br)N(C)C; CCCC(N)N(C)C + Br; 0.456